Enthalpies of isomers, computed (gas phase, 298.15 K)

**C13H24ClN5O3S2 (±0.3 kcal/mol)**

isomer,ΔH relative to the lowest isomer listed (kcal/mol)
CO[C@]1(N[C@]23NC[C@H]4O[C@@]4(Cl)[C@]2(NNCO)CCCS3)CNSC1,3.7
CO[C@]1(N[C@@]23NC[C@H]4O[C@@]4(Cl)[C@@]2(NNCO)CCCS3)CNSC1,0.0

**C9H17N (±0.2 kcal/mol)**

isomer,ΔH relative to the lowest isomer listed (kcal/mol)
C=CC[C@H]1N[C@H]1C(C)(C)C,3.4
C=CC[C@H]1N[C@@H]1C(C)(C)C,0.0

**C5H5ClN2O2 (±0.5 kcal/mol)**

isomer,ΔH relative to the lowest isomer listed (kcal/mol)
NC(=O)c1cc(CCl)on1,10.5
COC(=O)c1cc(Cl)[nH]n1,3.5
CC(=O)Oc1cc(Cl)[nH]n1,2.6
COC(=O)c1cc(Cl)n[nH]1,0.0

**C11H17NO4S2 (±0.3 kcal/mol)**

isomer,ΔH relative to the lowest isomer listed (kcal/mol)
CS(=O)(=O)C(=O)[C@H]1C[C@@H]2NC[C@H](C=O)C[C@@H]2CS1,2.3
CS(=O)(=O)C(=O)[C@H]1C[C@H]2NC[C@@H](C=O)C[C@@H]2CS1,1.6
CS(=O)(=O)C(=O)[C@H]1C[C@H]2NC[C@H](C=O)C[C@@H]2CS1,0.6
CS(=O)(=O)C(=O)[C@H]1C[C@@H]2NC[C@H](C=O)C[C@H]2CS1,0.0

**C5H8O3S (±0.4 kcal/mol)**

isomer,ΔH relative to the lowest isomer listed (kcal/mol)
C[S@](=O)/C=C/[C@H](O)C=O,38.3
C[S@](=O)[C@@H](C=O)/C=C\O,32.3
C=C[C@H](C=O)S(C)(=O)=O,27.5
CS/C=C\[C@H](O)C(=O)O,2.3
O=C(O)C/C=C/[C@H](O)S,0.0

**C17H22FP (±0.3 kcal/mol)**

isomer,ΔH relative to the lowest isomer listed (kcal/mol)
CP(C)[C@H]1CCC[C@@H](C#Cc2ccccc2F)CC1,0.2
CP(C)[C@H]1CCC[C@H](C#Cc2ccccc2F)CC1,0.0